Proton affinities, computed (isolated molecules, 298.15 K, from a machine-learned potential, ±0.5 kcal/mol)

CS(=O)(=O)CCCC(=O)N=[N+]=[N-]

{"ion_formed": "CS(=O)(=O)CCCC(=[OH+])N=[N+]=[N-]", "atom": "O", "proton_affinity_kcal_per_mol": 211.1}

CC(C)CN=CCC(C)(C)C

{"ion_formed": "CC(C)C[NH+]=CCC(C)(C)C", "atom": "N", "proton_affinity_kcal_per_mol": 231.0}

N#CCNC(=O)C(CF)C(F)(F)F

{"ion_formed": "N#CCNC(=[OH+])C(CF)C(F)(F)F", "atom": "O", "proton_affinity_kcal_per_mol": 196.3}

CN(C)CCCC(=O)O

{"ion_formed": "C[NH+](C)CCCC(=O)O", "atom": "N", "proton_affinity_kcal_per_mol": 237.8}